Computed reaction energies (gas phase, 298.15 K, ±3 kJ/mol)

{"reaction": "FC(F)(F)c1ccc(C2CC2)o1 + ClCl ⇌ FC(F)(F)c1ccc(C2CC2Cl)o1 + Cl", "type": "chlorination of a saturated carbon", "reaction_enthalpy_kj_per_mol": -114, "gibbs_energy_of_reaction_kj_per_mol": -112}
{"reaction": "FC(F)(F)c1ccc(C2CC2)o1 + C ⇌ Cc1ccc(C2CC2)o1 + FC(F)F", "type": "exchange of groups with methane", "reaction_enthalpy_kj_per_mol": 6, "gibbs_energy_of_reaction_kj_per_mol": -2}
{"reaction": "FC(F)(F)c1ccc(C2CC2)o1 + ClCl ⇌ FC(F)(F)c1oc(C2CC2)cc1Cl + Cl", "type": "chlorination of the aromatic ring", "reaction_enthalpy_kj_per_mol": -101, "gibbs_energy_of_reaction_kj_per_mol": -98}
{"reaction": "FC(F)(F)c1ccc(C2CC2)o1 + [H][H] ⇌ CCCc1ccc(C(F)(F)F)o1", "type": "opening of the three-membered ring with hydrogen", "reaction_enthalpy_kj_per_mol": -153, "gibbs_energy_of_reaction_kj_per_mol": -120}
{"reaction": "FC(F)(F)c1ccc(C2CC2)o1 + ClCl ⇌ FC(F)(F)c1cc(Cl)c(C2CC2)o1 + Cl", "type": "chlorination of the aromatic ring", "reaction_enthalpy_kj_per_mol": -105, "gibbs_energy_of_reaction_kj_per_mol": -102}
{"reaction": "FC(F)(F)c1ccc(C2CC2)o1 + [H][H] ⇌ CC(C)c1ccc(C(F)(F)F)o1", "type": "opening of the three-membered ring with hydrogen", "reaction_enthalpy_kj_per_mol": -158, "gibbs_energy_of_reaction_kj_per_mol": -125}
{"reaction": "FC(F)(F)c1ccc(C2CC2)o1 + ClCl ⇌ FC(F)(F)c1ccc(C2(Cl)CC2)o1 + Cl", "type": "chlorination of a saturated carbon", "reaction_enthalpy_kj_per_mol": -112, "gibbs_energy_of_reaction_kj_per_mol": -109}
{"reaction": "FC(F)(F)c1ccc(C2CC2)o1 + O[N+](=O)[O-] ⇌ O=[N+]([O-])c1cc(C2CC2)oc1C(F)(F)F + O", "type": "nitration of the aromatic ring with nitric acid", "reaction_enthalpy_kj_per_mol": -91, "gibbs_energy_of_reaction_kj_per_mol": -84}
{"reaction": "Fc1ccc(C2CC2)o1 + O[N+](=O)[O-] ⇌ O=[N+]([O-])c1cc(F)oc1C1CC1 + O", "type": "nitration of the aromatic ring with nitric acid", "reaction_enthalpy_kj_per_mol": -118, "gibbs_energy_of_reaction_kj_per_mol": -112}
{"reaction": "Fc1ccc(C2CC2)o1 + ClCl ⇌ Fc1cc(Cl)c(C2CC2)o1 + Cl", "type": "chlorination of the aromatic ring", "reaction_enthalpy_kj_per_mol": -109, "gibbs_energy_of_reaction_kj_per_mol": -107}
{"reaction": "Fc1ccc(C2CC2)o1 + ClCl ⇌ Fc1ccc(C2(Cl)CC2)o1 + Cl", "type": "chlorination of a saturated carbon", "reaction_enthalpy_kj_per_mol": -115, "gibbs_energy_of_reaction_kj_per_mol": -112}
{"reaction": "Fc1ccc(C2CC2)o1 + ClCl ⇌ Fc1oc(C2CC2)cc1Cl + Cl", "type": "chlorination of the aromatic ring", "reaction_enthalpy_kj_per_mol": -102, "gibbs_energy_of_reaction_kj_per_mol": -101}
{"reaction": "Fc1ccc(C2CC2)o1 + [H][H] ⇌ CCCc1ccc(F)o1", "type": "opening of the three-membered ring with hydrogen", "reaction_enthalpy_kj_per_mol": -152, "gibbs_energy_of_reaction_kj_per_mol": -121}
{"reaction": "Fc1ccc(C2CC2)o1 + O[N+](=O)[O-] ⇌ O=[N+]([O-])c1cc(C2CC2)oc1F + O", "type": "nitration of the aromatic ring with nitric acid", "reaction_enthalpy_kj_per_mol": -105, "gibbs_energy_of_reaction_kj_per_mol": -99}
{"reaction": "Fc1ccc(C2CC2)o1 + ClCl ⇌ Fc1ccc(C2CC2Cl)o1 + Cl", "type": "chlorination of a saturated carbon", "reaction_enthalpy_kj_per_mol": -113, "gibbs_energy_of_reaction_kj_per_mol": -110}
{"reaction": "Fc1ccc(C2CC2)o1 + [H][H] ⇌ CC(C)c1ccc(F)o1", "type": "opening of the three-membered ring with hydrogen", "reaction_enthalpy_kj_per_mol": -157, "gibbs_energy_of_reaction_kj_per_mol": -124}